Bonds broken and formed, calculated (gas phase, 298.15 K, bond dissociation enthalpies in kcal/mol, from a machine-learned potential, ±0.5 kcal/mol)

CSc1ccnc(C(C)(C)C)n1 + C -> CC + CC(C)(C)c1nccc(S)n1
Broken: C-S in CSc1ccnc(C(C)(C)C)n1 77.1, C-H in C 104.7
Formed: C-C in CC 90.0, S-H in CC(C)(C)c1nccc(S)n1 88.9
ΔH = 181.8 - 178.9 = 2.9 kcal/mol

CSc1ccnc(C(C)=O)n1 + Cl -> CSc1ccnc(C(=O)CCl)n1 + [H][H]
Broken: C-H in CSc1ccnc(C(C)=O)n1 95.4, Cl-H in Cl 103.0
Formed: C-Cl in CSc1ccnc(C(=O)CCl)n1 74.4, H-H in [H][H] 104.1
ΔH = 198.4 - 178.5 = 19.9 kcal/mol

CSc1ccnc(CO)n1 + CCl -> CSc1ccnc(C)n1 + OCCl
Broken: C-C in CSc1ccnc(CO)n1 100.2, C-Cl in CCl 83.6
Formed: C-C in CSc1ccnc(C)n1 102.3, C-Cl in OCCl 83.2
ΔH = 183.8 - 185.5 = -1.7 kcal/mol

CSc1ccnc(N)n1 + Br -> NBr + CSc1ccncn1
Broken: N-C in CSc1ccnc(N)n1 110.9, Br-H in Br 87.2
Formed: N-Br in NBr 52.1, C-H in CSc1ccncn1 108.5
ΔH = 198.1 - 160.6 = 37.5 kcal/mol